Computed electron affinities of radicals (gas phase, 298.15 K, ±0.5 kcal/mol)

radical: anion | electron affinity (kcal/mol)
C[Si](C)(C)C(=O)C=CC([O])CF: C[Si](C)(C)C(=O)C=CC([O-])CF | 65.5
C[Si](C)(C)C(=O)C=CC([O])F: C[Si](C)(C)C(=O)C=CC([O-])F | 77.1
[CH2]S(=O)(=O)C(O)C=CC(=O)[Si](C)(C)C: [CH2-]S(=O)(=O)C(O)C=CC(=O)[Si](C)(C)C | 65.9